Conformers, calculated (isolated molecules, atoms numbered as in the SMILES, hydrogens last, from a machine-learned potential, ±0.4 kJ/mol)

CS(=O)(=O)[C@]1(COCCO)CCCCN1:

conformer: shape | energy above the lowest (kJ/mol)
1: C1-S2-C5-C6 83°; S2-C5-C6-O7 -63°; C5-C6-O7-C8 165°; C6-O7-C8-C9 -72°; O7-C8-C9-O10 -56°; S2 on C5 axial; C6 on C5 equatorial; hydrogen bond O10-H···O4 1.94 Å | 0.00
2: C1-S2-C5-C6 -63°; S2-C5-C6-O7 63°; C5-C6-O7-C8 116°; C6-O7-C8-C9 -130°; O7-C8-C9-O10 69°; hydrogen bond O10-H···N15 1.93 Å | 6.24
3: C1-S2-C5-C6 -81°; S2-C5-C6-O7 65°; C5-C6-O7-C8 -162°; C6-O7-C8-C9 171°; O7-C8-C9-O10 -61° | 9.48
4: C1-S2-C5-C6 -74°; S2-C5-C6-O7 74°; C5-C6-O7-C8 -179°; C6-O7-C8-C9 -167°; O7-C8-C9-O10 63° | 9.73
5: C1-S2-C5-C6 -73°; S2-C5-C6-O7 67°; C5-C6-O7-C8 -178°; C6-O7-C8-C9 -179°; O7-C8-C9-O10 179° | 10.24

CC(=O)O/C=C/CS(C)(=O)=O:

1: C1-C2-O4-C5 179°; C2-O4-C5-C6 180°; C5-C6-C7-S8 118°; C6-C7-S8-C9 -65° | 0.00
2: C1-C2-O4-C5 179°; C2-O4-C5-C6 176°; C5-C6-C7-S8 -107°; C6-C7-S8-C9 -175° | 5.72
3: C1-C2-O4-C5 176°; C2-O4-C5-C6 170°; C5-C6-C7-S8 -96°; C6-C7-S8-C9 -60° | 6.23